Geometry (computed, gas phase, Å, at the energy minimum):

20
C6H9N3O2
H 1.731 -1.349 1.571
H 1.482 -1.751 -0.139
C -0.035 -0.175 -1.776
H 0.516 2.395 -1.879
C 0.258 2.088 -0.866
C 1.058 -1.248 0.723
N -2.274 2.653 -0.442
N -0.902 -1.391 2.126
H 0.079 -1.224 -1.532
O -0.707 -2.843 0.394
H 0.478 0.035 -2.714
N 0.501 0.670 -0.720
H -1.826 -1.719 2.343
C 0.858 0.238 0.524
C -1.155 2.426 -0.619
H 0.876 2.627 -0.154
H -1.101 0.023 -1.905
H -0.563 -0.547 2.554
O 0.998 1.013 1.459
C -0.271 -1.918 1.051
SMILES: CN(CC#N)C(=O)CC(N)=O